**Geometry, computed (isolated molecules, Å, at the energy minimum)**

CC(=O)OC[C@H]([SiH3])Cl, C4H9ClO2Si

17
C4H9ClO2Si
C -1.1619 0.5040 -0.2098
H -0.7149 0.4268 -1.1988
H 2.6695 -2.4778 0.6337
H -0.5342 0.2930 1.8382
Si -2.1206 2.1212 -0.0471
H 1.5179 -2.9918 -0.5886
H -1.1841 3.2529 -0.1969
Cl -2.3612 -0.8324 -0.0929
O 0.6379 -0.8834 0.7112
O 1.7907 0.0500 -0.9782
H 0.5995 1.1802 0.7820
C -0.0928 0.3404 0.8460
H -2.7387 2.1616 1.2904
C 2.2493 -2.2263 -0.3370
H 3.0281 -2.1922 -1.0898
H -3.1502 2.1694 -1.0958
C 1.5657 -0.8957 -0.2667

Rotational constants (GHz): 2.388, 0.786, 0.658

COCCOC(=O)OCC(=O)O, C6H10O6

22
C6H10O6
H -1.0176 -2.9558 -0.2438
H 0.4085 4.4480 1.0337
C -1.0291 -1.8913 -0.4569
O 0.8581 2.2147 0.7358
O -0.8000 0.4869 2.0732
O -0.7927 -1.2627 0.8144
O -1.7130 0.6424 0.0140
O -0.2513 3.9860 1.5653
H 2.1727 -2.0148 -2.8919
O 1.2409 -2.1845 -1.0479
H 3.2081 -2.3154 -1.4791
C -0.0212 2.6699 1.4088
H 2.5090 -0.7014 -1.7399
H -0.2553 -1.8876 -2.4415
H 0.1877 -0.4602 -1.4866
H -0.8912 2.0993 3.2693
C -1.0218 1.8733 2.2148
H -2.0022 -1.5872 -0.8352
C 0.0528 -1.5461 -1.4448
H -2.0263 2.1536 1.9045
C -1.1514 0.0099 0.8696
C 2.3355 -1.7769 -1.8359

Rotational constants (GHz): 1.576, 0.495, 0.419

CC(C)COC(=O)OCC1CCC1, C10H18O3

31
C10H18O3
C -2.1846 -2.7519 -0.4815
C 2.7454 1.8117 -0.1948
C 2.3055 2.9504 -1.1421
H 3.6408 2.1072 0.3554
H -3.3768 -0.3574 0.0566
H 4.1962 2.7365 -2.2247
H -2.0077 -3.8192 -0.3531
H -3.4283 -3.6982 1.7814
C -0.3771 0.3328 0.8272
O -1.4092 0.0424 0.0365
H 2.3056 0.3685 -1.7682
C -2.3433 -2.0661 0.8681
C 3.1930 2.3126 -2.2340
H 2.5166 3.9736 -0.8392
C 1.7651 1.2436 0.7933
O -0.3200 0.1570 2.0170
C -3.5344 -2.6241 1.6363
H 4.0425 0.3842 -1.3857
C -2.5269 -0.5695 0.7039
H 2.1681 0.3660 1.2992
H 2.8169 2.3086 -3.2536
H -3.6295 -2.1580 2.6169
H -4.4623 -2.4535 1.0868
H -2.6704 -0.0858 1.6680
H -1.3532 -2.3329 -1.0456
C 3.1392 0.9877 -1.4414
H -3.0915 -2.6321 -1.0779
H 1.4879 1.9765 1.5513
H 1.2499 2.8531 -1.3895
O 0.5828 0.8584 0.0708
H -1.4400 -2.2219 1.4622

Rotational constants (GHz): 1.985, 0.305, 0.288